# Conformers (calculated, isolated molecules, atoms numbered as in the SMILES, hydrogens last, machine-learned potential, ±0.1 kcal/mol)

## CC(C)(C)[C@H]1CCC(=O)[C@@H](C(F)(F)F)C1

conformer,shape,energy above the lowest (kcal/mol)
1,C1-C2-C5-C6 -64°; C8-C10-C11-F12 -59°,0.00
2,C1-C2-C5-C6 50°; C8-C10-C11-F12 58°,2.27
3,C1-C2-C5-C6 -174°; C8-C10-C11-F12 -55°,3.51

## CC(C)(C)[C@H]1CCC(=O)[C@H](CN)C1

conformer,shape,energy above the lowest (kcal/mol)
1,C1-C2-C5-C6 -176°; C8-C10-C11-N12 65°; C10-C11-N12-H31 -73°,0.00
2,C1-C2-C5-C6 58°; C8-C10-C11-N12 45°; C10-C11-N12-H31 55°,0.34
3,C1-C2-C5-C6 176°; C8-C10-C11-N12 175°; C10-C11-N12-H31 -56°,0.64
4,C1-C2-C5-C6 50°; C8-C10-C11-N12 66°; C10-C11-N12-H31 61°,1.20
5,C1-C2-C5-C6 -54°; C8-C10-C11-N12 -63°; C10-C11-N12-H31 57°,1.40

## CC(C)(C)[C@H]1CCC(=O)[C@@H](CN)C1

conformer,shape,energy above the lowest (kcal/mol)
1,C1-C2-C5-C6 175°; C8-C10-C11-N12 -66°; C10-C11-N12-H31 -170°,0.00
2,C1-C2-C5-C6 177°; C8-C10-C11-N12 65°; C10-C11-N12-H31 168°,0.22
3,C1-C2-C5-C6 -63°; C8-C10-C11-N12 -65°; C10-C11-N12-H31 60°,0.74
4,C1-C2-C5-C6 177°; C8-C10-C11-N12 64°; C10-C11-N12-H31 -59°,1.21
5,C1-C2-C5-C6 -63°; C8-C10-C11-N12 -172°; C10-C11-N12-H31 -76°,1.63

## CC(C)(C)[C@H]1CCC(=O)[C@H](S(C)(=O)=O)C1

conformer,shape,energy above the lowest (kcal/mol)
1,C1-C2-C5-C6 -61°; C8-C10-S11-C12 71°,0.00
2,C1-C2-C5-C6 65°; C8-C10-S11-C12 72°,2.59

## CC(C)(C)[C@H]1CCC(=O)[C@@H](S(C)(=O)=O)C1

conformer,shape,energy above the lowest (kcal/mol)
1,C1-C2-C5-C6 50°; C8-C10-S11-C12 -68°,0.00
2,C1-C2-C5-C6 171°; C8-C10-S11-C12 57°,0.88
3,C1-C2-C5-C6 -172°; C8-C10-S11-C12 -66°,1.16

## CC(C)(C)[C@H]1CCC(=O)[C@H]([N+](=O)[O-])C1

conformer,shape,energy above the lowest (kcal/mol)
1,C1-C2-C5-C6 -64°; C8-C10-N11-O12 -165°,0.00
2,C1-C2-C5-C6 -73°; C8-C10-N11-O12 -81°,3.15
3,C1-C2-C5-C6 65°; C8-C10-N11-O12 169°,3.64